## Calculated enthalpies of isomers of C11H19F (isolated molecules, 298.15 K, from a machine-learned potential, ±0.2 kcal/mol)

isomer: enthalpy above the lowest of these (kcal/mol)
- C=C[C@@H]1CCC[C@@](F)(C(C)C)C1: 1.2
- C=C[C@@H]1CCC[C@](F)(C(C)C)C1: 0.0